## Calculated conformers of CS(=O)(=O)c1ccc(C(F)(F)F)s1 (gas phase, atoms numbered as in the SMILES, hydrogens last, ±0.1 kcal/mol)

conformer,shape,ΔE (kcal/mol)
1,C1-S2-C5-C6 95°; C7-C8-C9-F10 130°,0.00
2,C1-S2-C5-C6 0°; C7-C8-C9-F10 120°,3.99